Calculated proton affinities (isolated molecules, 298.15 K, ±2 kJ/mol):

**O=C(CCc1ccccc1)OO[N+](=O)[O-]**

ion formed	atom	proton affinity (kJ/mol)
O=[N+]([O-])OOC(=[OH+])CCc1ccccc1	O	799.2

**CCCC=NCS(C)(=O)=O**

ion formed	atom	proton affinity (kJ/mol)
CCCC=[NH+]CS(C)(=O)=O	N	910.3

**CS(=O)(=O)c1nc(C(=O)O)c(NC(=O)c2nnn[nH]2)cc1B(O)O**

ion formed	atom	proton affinity (kJ/mol)
CS(=O)(=O)c1[nH+]c(C(=O)O)c(NC(=O)c2nnn[nH]2)cc1B(O)O	N	898.8
CS(=O)(=O)c1nc(C(=O)O)c(NC(=O)c2n[nH+]n[nH]2)cc1B(O)O	N	857.3
CS(=O)(=[OH+])c1nc(C(=O)O)c(NC(=O)c2nnn[nH]2)cc1B(O)O	O	852.2
CS(=O)(=O)c1nc(C(=O)O)c(NC(=O)c2[nH]nn[nH+]2)cc1B(O)O	N	838.0
CS(=O)(=O)c1nc(C(=O)O)c(NC(=[OH+])c2nnn[nH]2)cc1B(O)O	O	799.4
CS(=O)(=O)c1nc(C(=O)O)c(NC(=O)c2nn[nH+][nH]2)cc1B(O)O	N	797.1
CS(=O)(=O)c1nc(C(O)=[OH+])c(NC(=O)c2nnn[nH]2)cc1B(O)O	O	772.9

**CS(=O)(=O)c1cocc1C1CC1**

ion formed	atom	proton affinity (kJ/mol)
CS(=O)(=[OH+])c1cocc1C1CC1	O	823.4